Geometry (computed, gas phase, Å, at the energy minimum)

42
C15H19F2N3O2S
H 2.5284 -0.5653 -2.6334
C 2.2973 -2.1172 0.7369
O 3.3775 -1.6665 1.0268
H -2.0939 3.1206 -0.5125
C -1.0383 1.3062 -1.1209
F -2.6031 -2.4703 -1.3822
H -0.7628 2.6610 0.5347
H -1.0941 -2.5313 -2.6697
N -0.6806 -1.2214 -1.1271
H 1.8731 2.7082 2.2661
C -2.5298 1.4157 0.8209
H -0.0529 1.5867 -1.4894
C 2.2296 3.5164 1.6440
H -2.2311 1.4808 1.8679
H -0.2856 0.0533 0.4301
H 0.6893 -3.3435 1.4989
F -2.2032 -0.8668 -2.7764
C -2.4961 -1.0626 1.4560
C 1.9397 -0.1247 -0.5628
H -1.7137 1.2401 -1.9713
H -1.7221 -0.8764 2.2038
H -3.5633 1.7524 0.7634
C -1.5855 2.2699 -0.0642
C -2.3984 -0.0414 0.3373
C 2.4135 1.9934 -0.2686
H -3.4626 -0.9992 1.9552
H -3.1688 -0.2398 -0.4097
C 0.4075 -2.0173 -0.8387
S 2.8865 1.7617 -1.9186
C 2.4208 0.1249 -1.8145
O 0.4751 -3.1804 -1.1774
N 1.4560 -1.3870 -0.1362
N 1.9336 0.9240 0.3074
H 2.3357 4.4977 2.0803
C -1.6011 -1.8196 -2.0296
H -2.3804 -2.0792 1.0823
C 2.5412 3.3014 0.3632
H 1.9292 -4.2093 0.6082
H 2.3001 -3.5879 2.2309
H 2.9076 4.1059 -0.2611
C 1.7587 -3.3971 1.3098
C -1.0329 -0.0158 -0.3596
SMILES: C=Cc1nc(N(C(C)=O)C(=O)N(C(F)F)[C@H]2CCC[C@@H]2C)cs1